**Vibrations, calculated (gas phase, harmonic)**

NS(=O)(=O)Cc1nocc1Cl, C4H5ClN2O3S:

Vibrational wavenumbers, cm⁻¹: 30, 63, 95, 171, 214, 253, 299, 319, 351, 406, 457, 487, 504, 544, 599, 614, 680, 774, 785, 839, 866, 899, 935, 963, 1093, 1117, 1145, 1164, 1209, 1264, 1290, 1431, 1436, 1464, 1512, 1598, 1618, 3086, 3154, 3287, 3532, 3649
Zero-point energy: 2.864 eV
Entropy at 298.15 K (vibrations below 60 cm^-1 counted as 60): 424.7 J/(mol K)
Rotational constants (GHz): 1.398, 0.638, 0.494

NS(=O)(=O)c1[nH]cc2cncc(C(F)F)c12, C8H7F2N3O2S:

Vibrational wavenumbers, cm⁻¹: 56, 88, 100, 130, 138, 160, 196, 210, 228, 286, 308, 356, 375, 388, 441, 499, 512, 531, 557, 579, 585, 627, 636, 640, 677, 702, 760, 788, 809, 878, 898, 925, 974, 1028, 1037, 1058, 1106, 1130, 1150, 1166, 1187, 1231, 1301, 1323, 1370, 1383, 1389, 1401, 1413, 1441, 1470, 1504, 1548, 1581, 1593, 1660, 3142, 3159, 3219, 3276, 3530, 3617, 3649
Zero-point energy: 4.346 eV
Entropy at 298.15 K (vibrations below 60 cm^-1 counted as 60): 480.8 J/(mol K)
Rotational constants (GHz): 0.699, 0.476, 0.308

NS(=O)(=O)c1c(/C=N\O)c(O)cc2cc(CO)ccc12, C12H12N2O5S:

Vibrational wavenumbers, cm⁻¹: 38, 45, 55, 70, 98, 113, 132, 142, 180, 213, 223, 255, 262, 280, 302, 308, 326, 330, 357, 385, 416, 440, 453, 474, 488, 498, 528, 546, 562, 571, 604, 622, 627, 663, 677, 704, 776, 792, 832, 843, 852, 875, 879, 902, 917, 925, 939, 979, 990, 994, 1076, 1090, 1146, 1184, 1188, 1203, 1211, 1229, 1263, 1293, 1320, 1333, 1336, 1358, 1377, 1399, 1408, 1413, 1425, 1454, 1504, 1511, 1534, 1591, 1600, 1657, 1680, 1699, 3026, 3092, 3166, 3193, 3196, 3212, 3248, 3536, 3652, 3673, 3834, 3834
Zero-point energy: 6.486 eV
Entropy at 298.15 K (vibrations below 60 cm^-1 counted as 60): 575.1 J/(mol K)
Rotational constants (GHz): 0.514, 0.219, 0.163

NS(=O)(=O)c1c(NO)cnc2cnccc12, C8H8N4O3S:

Vibrational wavenumbers, cm⁻¹: 39, 69, 90, 150, 170, 197, 225, 259, 266, 306, 328, 339, 375, 378, 416, 449, 470, 497, 552, 555, 568, 596, 618, 634, 668, 699, 736, 811, 821, 841, 849, 886, 938, 961, 964, 1001, 1017, 1077, 1087, 1099, 1191, 1200, 1232, 1263, 1315, 1353, 1370, 1388, 1406, 1413, 1447, 1479, 1492, 1530, 1596, 1599, 1627, 1641, 3178, 3187, 3215, 3230, 3526, 3535, 3644, 3813
Zero-point energy: 4.703 eV
Entropy at 298.15 K (vibrations below 60 cm^-1 counted as 60): 478.7 J/(mol K)
Rotational constants (GHz): 0.695, 0.465, 0.297